**Computed bond lengths and angles (isolated molecules, atoms numbered as in the SMILES, hydrogens last)**

CCN(c1ncnn1C)[C@@H]1CCOC1:

bond: length (Å)
- C1-C2: 1.522
- C2-N3: 1.475
- N3-C4: 1.394
- C4:N5: 1.325
- N5:C6: 1.358
- C6:N7: 1.319
- N7:N8: 1.357
- N8-C9: 1.442
- N3-C10: 1.460
- C10-C11: 1.523
- C11-C12: 1.519
- C12-O13: 1.433
- O13-C14: 1.420
- N8:C4: 1.347
- C14-C10: 1.525

angle: value (degrees)
- C1-C2-N3: 114.7
- C2-N3-C4: 112.3
- C2-N3-C10: 114.0
- C4-N3-C10: 112.8
- N3-C4-N5: 127.9
- N3-C4-N8: 121.8
- N5-C4-N8: 110.3
- C4-N5-C6: 102.4
- N5-C6-N7: 115.5
- C6-N7-N8: 102.2
- N7-N8-C9: 121.2
- N7-N8-C4: 109.7
- C9-N8-C4: 129.1
- N3-C10-C11: 113.3

CN(C)/C(=C\C(F)(F)F)Sc1cnccn1:

bond: length (Å)
- C1-N2: 1.448
- N2-C3: 1.449
- N2-C4: 1.362
- C4=C5: 1.356
- C5-C6: 1.484
- C6-F7: 1.342
- C6-F8: 1.340
- C6-F9: 1.350
- C4-S10: 1.776
- S10-C11: 1.767
- C11:C12: 1.401
- C12:N13: 1.328
- N13:C14: 1.337
- C14:C15: 1.386
- C15:N16: 1.336
- N16:C11: 1.329

angle: value (degrees)
- C1-N2-C3: 114.7
- C1-N2-C4: 121.8
- C3-N2-C4: 123.3
- N2-C4-C5: 127.9
- N2-C4-S10: 117.5
- C5-C4-S10: 114.7
- C4-C5-C6: 126.6
- C5-C6-F7: 113.2
- C5-C6-F8: 109.8
- C5-C6-F9: 114.2
- F7-C6-F8: 107.1
- F7-C6-F9: 106.2
- F8-C6-F9: 105.8
- C4-S10-C11: 101.4